Distorted molecules: calculated forces (kJ/mol/Å, ±0.9) and positions (Å); atoms in the order of the SMILES, hydrogens last

CC(=O)NCN(C)/C=C\C=O

Energy above the relaxed shape: 360.3 kJ/mol

atom,Fx (kJ/mol/Å),Fy (kJ/mol/Å),Fz (kJ/mol/Å),x (Å),y (Å),z (Å)
C1,-272.9,-250.4,-284.3,-1.499,-2.898,-0.480
C2,-377.1,-491.8,1379.1,-0.589,-1.829,-1.066
O3,112.2,364.0,-1366.5,-0.640,-1.610,-2.133
N4,407.2,642.3,-1132.6,-0.067,-1.209,-0.013
C5,207.4,-266.8,268.9,0.907,-0.081,-0.443
N6,-140.7,-275.8,-513.4,0.408,1.249,-0.420
C7,-270.6,-271.5,383.4,-0.300,1.572,-1.708
C8,271.4,33.3,642.7,0.415,2.072,0.532
C9,-151.3,-187.3,-359.5,0.930,1.945,1.893
C10,85.3,272.1,146.7,1.052,0.759,2.682
O11,-37.6,-201.9,-7.2,0.855,-0.380,2.368
H12,-4.6,-12.5,78.5,-1.569,-2.929,0.579
H13,-14.0,79.6,77.2,-1.159,-3.889,-0.906
H14,287.4,46.9,132.3,-2.639,-2.880,-0.975
H15,-46.8,-220.1,971.2,-0.085,-1.355,0.839
H16,-83.5,51.0,45.1,1.341,-0.369,-1.425
H17,-151.1,33.7,-105.3,1.797,-0.163,0.291
H18,215.1,-75.2,-280.5,0.300,1.472,-2.500
H19,-93.8,346.3,14.3,-0.618,2.518,-1.614
H20,170.4,46.5,-10.6,-1.275,0.965,-1.773
H21,-91.4,227.6,-83.5,0.215,3.048,0.308
H22,13.2,193.0,100.2,1.048,2.830,2.396
H23,-34.3,-82.4,-96.3,1.372,1.078,3.752

CN(C)CNC(=O)CS

Energy above the relaxed shape: 27.0 kJ/mol

atom,Fx (kJ/mol/Å),Fy (kJ/mol/Å),Fz (kJ/mol/Å),x (Å),y (Å),z (Å)
C1,38.2,47.5,-104.7,-1.069,-0.593,2.062
N2,-50.6,32.1,-47.6,-0.176,-1.399,1.213
C3,139.2,-92.8,48.8,1.191,-1.003,1.358
C4,-169.7,44.9,-1.5,-0.558,-1.377,-0.186
N5,148.8,-66.8,4.1,-0.560,-0.059,-0.858
C6,-151.6,-143.3,45.4,0.536,0.365,-1.584
O7,7.9,44.8,15.1,1.473,-0.364,-1.858
C8,239.9,24.3,-142.3,0.375,1.722,-2.172
S9,-119.2,89.6,44.3,-0.710,2.886,-1.487
H10,15.1,8.8,21.4,-2.098,-0.922,1.894
H11,-6.6,-23.5,39.3,-0.769,-0.712,3.088
H12,-12.6,-66.7,0.0,-0.990,0.508,1.846
H13,-13.6,15.4,12.2,1.507,-1.164,2.390
H14,-7.6,34.3,-21.3,1.413,0.031,1.108
H15,-55.0,50.4,6.1,1.861,-1.668,0.772
H16,69.3,8.4,-2.1,-1.612,-1.733,-0.239
H17,23.6,-13.5,14.8,0.071,-2.015,-0.791
H18,-30.9,28.3,15.5,-1.274,0.611,-0.673
H19,-53.7,-15.5,19.2,1.401,2.137,-2.267
H20,-23.9,-15.1,5.1,0.094,1.601,-3.220
H21,13.3,8.3,28.5,-0.045,3.083,-0.357

COC[SiH2]OCCF

Energy above the relaxed shape: 741.8 kJ/mol

atom,Fx (kJ/mol/Å),Fy (kJ/mol/Å),Fz (kJ/mol/Å),x (Å),y (Å),z (Å)
C1,-797.0,-1207.1,-2082.8,-2.446,-0.230,0.719
O2,-52.5,454.3,-246.2,-1.468,-0.835,-0.140
C3,-24.0,-240.7,-383.0,-0.445,-1.413,0.518
Si4,208.2,-684.1,-45.0,1.016,-1.372,-0.576
O5,-73.4,283.6,72.1,2.033,-0.192,-0.791
C6,4.0,154.8,571.1,1.292,1.002,-1.040
C7,-36.7,-728.2,13.2,1.275,2.290,0.193
F8,-59.3,73.5,-62.4,0.479,1.733,1.249
H9,254.8,-91.9,341.4,-3.299,0.241,-0.172
H10,468.9,827.5,1699.1,-2.280,0.068,1.469
H11,-143.4,271.2,96.0,-2.779,-1.391,0.899
H12,80.3,-124.7,107.4,-0.813,-2.416,0.606
H13,120.3,213.1,504.2,-0.225,-0.924,1.326
H14,-21.2,113.0,138.9,0.776,-2.123,-1.979
H15,-160.9,135.3,-85.1,2.106,-2.475,0.155
H16,342.2,333.4,-506.5,1.834,1.424,-1.693
H17,-236.4,-112.1,-57.1,0.308,1.011,-1.337
H18,182.4,126.6,-11.5,2.189,2.142,0.681
H19,-56.2,202.5,-63.7,0.863,3.148,-0.188

F[C@@H](Cc1ccco1)c1cccs1

Energy above the relaxed shape: 458.2 kJ/mol

atom,Fx (kJ/mol/Å),Fy (kJ/mol/Å),Fz (kJ/mol/Å),x (Å),y (Å),z (Å)
F1,-13.7,59.6,-24.0,-2.528,0.944,1.787
C2,223.0,107.5,25.4,-1.661,0.272,0.950
C3,-266.2,-78.8,283.6,-1.710,0.891,-0.572
C4,600.2,166.1,-391.4,-0.912,0.060,-1.396
C5,-150.2,433.8,205.4,0.291,0.327,-2.142
C6,975.0,389.1,-575.2,0.603,-0.853,-2.760
C7,-529.8,-76.3,346.7,-0.163,-1.786,-2.511
O8,-407.0,-619.0,103.0,-1.083,-1.170,-1.643
C9,-239.6,-490.0,-202.8,-0.159,0.444,1.511
C10,-308.0,108.4,56.2,0.675,-0.726,1.658
C11,-288.2,-1274.4,-243.6,1.893,-0.208,2.222
C12,261.1,1553.6,55.2,1.974,0.955,2.408
S13,71.9,117.9,138.0,0.638,1.865,1.688
H14,42.7,34.9,-102.4,-1.958,-0.779,1.122
H15,180.2,72.5,30.2,-2.833,0.809,-0.861
H16,-91.9,-51.7,6.5,-1.229,1.894,-0.566
H17,-58.9,-165.1,-9.8,0.793,1.345,-2.187
H18,-232.0,71.6,194.6,1.557,-1.035,-3.497
H19,-58.5,-272.0,-21.8,-0.107,-2.787,-2.614
H20,136.1,242.6,10.8,0.221,-1.816,1.599
H21,282.8,-237.2,81.8,2.664,-0.822,2.369
H22,-129.4,-93.3,33.6,2.914,1.575,2.531

C=C[C@@H](CN)OC(=O)CC1CC1

Energy above the relaxed shape: 605.0 kJ/mol

atom,Fx (kJ/mol/Å),Fy (kJ/mol/Å),Fz (kJ/mol/Å),x (Å),y (Å),z (Å)
C1,423.1,591.5,-234.9,2.355,2.376,1.493
C2,542.8,-1355.7,-94.9,1.106,2.208,1.606
C3,-64.1,422.3,567.4,0.708,0.565,1.660
C4,-97.5,464.4,-49.8,0.007,0.339,3.108
N5,-217.7,-188.6,-324.3,-0.325,-1.000,3.252
O6,-188.9,107.5,486.4,-0.326,0.321,0.764
C7,-459.3,-323.0,-751.7,0.142,0.200,-0.361
O8,754.0,-42.8,-113.2,1.206,-0.111,-0.633
C9,-256.5,85.2,178.9,-0.910,-0.096,-1.477
C10,32.6,87.9,243.4,-0.458,-0.687,-2.820
C11,-163.5,-312.5,208.3,-0.445,-2.144,-2.902
C12,-360.2,-20.6,672.3,-1.411,-1.388,-3.713
H13,4.0,-316.2,101.8,2.590,3.598,1.265
H14,-40.9,-27.2,51.7,3.161,1.725,1.170
H15,-907.6,825.3,155.0,0.454,2.789,1.720
H16,-53.3,-31.6,-101.4,1.639,-0.002,1.715
H17,-16.6,-71.0,-84.1,0.640,0.757,3.936
H18,257.6,-201.8,-58.5,-1.032,1.168,3.206
H19,202.6,6.6,259.6,-1.039,-1.181,2.395
H20,-41.5,-14.6,72.0,-0.856,-1.177,4.072
H21,179.6,14.2,-177.2,-1.810,-0.579,-0.853
H22,-36.1,84.7,-39.7,-1.376,0.851,-1.664
H23,-16.9,-20.5,-19.6,0.390,-0.136,-3.216
H24,141.8,-64.1,-62.0,0.280,-2.656,-3.441
H25,127.1,216.5,-213.5,-0.914,-2.858,-2.017
H26,77.9,67.5,-676.8,-1.466,-1.248,-4.647
H27,177.4,16.7,4.5,-2.516,-1.438,-3.388

O=C(O)N(CO)c1ccco1

Energy above the relaxed shape: 144.1 kJ/mol

atom,Fx (kJ/mol/Å),Fy (kJ/mol/Å),Fz (kJ/mol/Å),x (Å),y (Å),z (Å)
O1,68.3,52.3,-8.8,-0.507,-0.640,-2.429
C2,-212.9,-164.1,-352.4,0.565,-0.525,-1.843
O3,185.8,81.6,370.3,1.721,-0.727,-2.459
N4,132.8,192.8,494.9,0.633,-0.421,-0.554
C5,74.6,158.9,-295.0,1.894,-0.191,0.235
O6,-154.2,-83.5,-4.0,2.337,1.166,0.434
C7,-31.1,-2.8,82.6,-0.529,-0.119,0.170
C8,36.0,230.4,473.2,-1.842,-0.337,-0.078
C9,-156.3,-28.3,-109.5,-2.506,0.189,1.194
C10,189.5,-313.3,-786.2,-1.592,0.648,2.063
O11,-202.8,-17.5,-9.2,-0.265,0.442,1.424
H12,-89.7,-49.5,-367.8,1.565,-0.846,-3.337
H13,30.0,-31.2,-7.9,2.671,-0.632,-0.357
H14,-45.9,-128.1,216.1,1.792,-0.645,1.142
H15,47.1,-1.4,-26.4,1.658,1.548,1.019
H16,-94.8,-92.0,-210.1,-2.340,-0.625,-0.911
H17,200.1,-26.0,-38.5,-3.640,0.254,1.380
H18,23.5,221.4,578.8,-1.569,0.965,2.959